A distorted molecule, calculated positions (Å), relaxed positions (Å), forces (eV/Å, ±0.009) and work on the way back, half of force times distance (eV). Atoms in the order of the SMILES, hydrogens last

COc1ccc(-c2ccc(CO)cc2)cc1:

atom,x (Å),y (Å),z (Å),x0 (Å),y0 (Å),z0 (Å),Fx (eV/Å),Fy (eV/Å),Fz (eV/Å),work (eV)
C1,4.833,2.955,-0.399,4.828,2.937,-0.376,-1.970,-1.850,3.049,0.057
O2,3.461,3.328,0.027,3.526,3.360,-0.022,3.912,1.259,-0.744,0.166
C3,2.543,2.388,-0.049,2.547,2.417,-0.037,-1.368,2.561,1.182,0.041
C4,2.739,1.127,-0.381,2.744,1.080,-0.365,-0.565,-3.970,-1.266,0.082
C5,1.621,0.214,-0.436,1.663,0.200,-0.342,4.987,-1.001,-0.288,0.098
C6,0.458,0.565,0.015,0.383,0.624,0.002,-5.935,3.429,0.553,0.320
C7,-0.776,-0.277,0.008,-0.756,-0.316,0.029,1.456,-0.526,1.269,0.038
C8,-0.851,-1.367,-0.894,-0.868,-1.341,-0.918,-0.280,-0.195,-1.115,0.013
C9,-1.922,-2.227,-0.885,-1.935,-2.226,-0.888,-1.289,-0.134,0.886,0.007
C10,-2.960,-2.100,0.156,-2.926,-2.114,0.089,2.419,-3.059,-4.749,0.222
C11,-4.060,-3.092,0.102,-4.074,-3.085,0.120,-0.641,-1.040,-0.525,-0.004
O12,-3.608,-4.500,0.163,-3.646,-4.440,0.171,0.928,1.422,1.510,0.031
C13,-2.776,-1.176,1.047,-2.816,-1.099,1.034,0.869,4.773,3.071,0.146
C14,-1.683,-0.168,1.048,-1.747,-0.209,1.006,-2.039,-4.977,-3.734,0.246
C15,0.175,1.970,0.305,0.208,1.977,0.325,4.608,1.158,0.328,0.083
C16,1.293,2.922,0.346,1.269,2.862,0.307,-2.992,-2.899,-0.629,0.135
H17,4.847,2.608,-1.371,4.855,2.552,-1.396,-0.307,-0.816,-2.108,0.048
H18,5.461,3.779,-0.346,5.457,3.816,-0.304,0.743,1.669,0.513,0.040
H19,5.192,2.119,0.284,5.195,2.171,0.310,-0.271,1.114,-0.771,0.019
H20,3.697,0.697,-0.638,3.722,0.707,-0.626,0.023,0.351,-0.019,0.002
H21,1.842,-0.835,-0.640,1.835,-0.842,-0.576,-0.080,0.330,-0.188,-0.007
H22,-0.104,-1.455,-1.709,-0.125,-1.427,-1.698,-0.495,0.123,0.723,0.011
H23,-2.093,-3.017,-1.630,-2.008,-3.013,-1.626,0.450,0.419,0.303,0.021
H24,-4.695,-2.893,0.965,-4.730,-2.849,0.963,-0.505,-0.111,-0.205,0.007
H25,-4.624,-3.013,-0.884,-4.664,-3.009,-0.793,0.598,-0.155,1.433,0.053
H26,-3.013,-4.548,0.976,-3.049,-4.527,0.917,-1.188,0.054,-1.671,0.071
H27,-3.567,-1.020,1.761,-3.569,-1.007,1.808,-0.030,-0.014,0.558,0.013
H28,-1.716,0.528,1.761,-1.668,0.556,1.766,0.303,2.658,2.553,0.051
H29,-0.774,2.313,0.590,-0.779,2.342,0.572,-1.209,0.170,0.193,0.004
H30,1.220,3.995,0.575,1.131,3.907,0.547,-0.133,-0.742,-0.107,0.040

Sum of the work: 2.053 eV. Energy above the relaxed shape: 2.067 eV